Isomers (computed, isolated molecules, 298.15 K, ±0.011 eV)

C15H16S

isomer	ΔH relative to the lowest isomer listed (eV)
C=C[C@H](Cc1ccccc1)S/C=C/C#CC	0.043
C=C[C@H](Cc1ccccc1)S/C=C\C#CC	0.000

C7H13NO

isomer	ΔH relative to the lowest isomer listed (eV)
C=CO[C@H](/C=C\C)CN	0.034
C=CO[C@H](/C=C/C)CN	0.000

C6H12N4O3S2

isomer	ΔH relative to the lowest isomer listed (eV)
NN[C@H]1S[C@H](N)[C@@H]([N+](=O)[O-])C[C@@H](C=O)S1	0.111
NN[C@H]1S[C@@H](C=O)C[C@H]([N+](=O)[O-])[C@@H](N)S1	0.031
NN[C@H]1S[C@H](N)[C@H]([N+](=O)[O-])C[C@@H](C=O)S1	0.026
NN[C@H]1S[C@H](C=O)C[C@@H]([N+](=O)[O-])[C@H](N)S1	0.000

C12H11F6N3O3

isomer	ΔH relative to the lowest isomer listed (eV)
CC(=O)[C@H](OC(F)(F)F)[C@H](C)c1cnc(C(F)(F)F)nc1/C=N\O	0.185
CC(=O)[C@H](OC(F)(F)F)[C@@H](C)c1cnc(C(F)(F)F)nc1/C=N\O	0.184
CC(=O)[C@H](OC(F)(F)F)[C@H](C)c1cnc(C(F)(F)F)nc1/C=N/O	0.053
CC(=O)[C@H](OC(F)(F)F)[C@@H](C)c1cnc(C(F)(F)F)nc1/C=N/O	0.000

C5H7NO4

isomer	ΔH relative to the lowest isomer listed (eV)
NC(=O)[C@H]1O[C@H]1CC(=O)O	0.041
NC(=O)[C@H]1O[C@@H]1CC(=O)O	0.000

C9H7F4NO

isomer	ΔH relative to the lowest isomer listed (eV)
O/N=C(/CF)c1ccc(C(F)(F)F)cc1	0.030
O/N=C(\CF)c1ccc(C(F)(F)F)cc1	0.000